Calculated reaction energies (gas phase, 298.15 K, ±0.7 kcal/mol)

reaction: type, reaction enthalpy (kcal/mol)
- C#CCC1C(=O)NC1C(C)(O)OC = C#CCC1C(=O)NC1C(C)=O + CO: reverse of the addition of methanol to the carbonyl group, 12.3
- C#CCC1C(=O)NC1C(C)(O)O = C#CCC1C(=O)NC1C(C)=O + O: reverse of the hydration of the carbonyl group, 8.4
- C=CCC1C(=O)NC1C(C)=O = C#CCC1C(=O)NC1C(C)=O + [H][H]: reverse of the hydrogenation of the C#C bond to C=C, 39.6
- C#CCC1(Cl)C(=O)NC1C(C)=O + Cl = C#CCC1C(=O)NC1C(C)=O + ClCl: reverse of the chlorination of a saturated carbon, 27.4